## Tautomeric equilibria, computed (isolated molecules, 298.15 K, from a machine-learned potential, ±0.5 kcal/mol)

tautomer A: tautomer B, ΔH (A to B) (kcal/mol), ΔG (A to B) (kcal/mol)
NC(=O)CN=C(O)NC=C(O)O: NC(=O)CNC(=O)NCC(=O)O, -31.4, -32.8
NC(=O)CNC(O)=NCC(=O)O: NC(=O)CNC(=O)NCC(=O)O, -14.4, -15.3
NC(O)=CN=C(O)NC=C(O)O: NC(=O)CNC(=O)NCC(=O)O, -55.9, -57.1
NC(O)=CNC(=O)NCC(=O)O: NC(=O)CNC(=O)NCC(=O)O, -21.9, -22.1